Conformers of COCNCC(=O)OC, computed (isolated molecules, atoms numbered as in the SMILES, hydrogens last, ±0.4 kJ/mol)

{"conformer": "1", "shape": "C1-O2-C3-N4 80°; O2-C3-N4-C5 55°; C3-N4-C5-C6 -81°; N4-C5-C6-O7 -33°; C5-C6-O8-C9 178°", "delta_e_kj_per_mol": 0.00}
{"conformer": "2", "shape": "C1-O2-C3-N4 68°; O2-C3-N4-C5 76°; C3-N4-C5-C6 74°; N4-C5-C6-O7 12°; C5-C6-O8-C9 -178°", "delta_e_kj_per_mol": 5.54}
{"conformer": "3", "shape": "C1-O2-C3-N4 -177°; O2-C3-N4-C5 60°; C3-N4-C5-C6 -165°; N4-C5-C6-O7 21°; C5-C6-O8-C9 -177°", "delta_e_kj_per_mol": 5.58}
{"conformer": "4", "shape": "C1-O2-C3-N4 -177°; O2-C3-N4-C5 55°; C3-N4-C5-C6 -85°; N4-C5-C6-O7 -32°; C5-C6-O8-C9 177°", "delta_e_kj_per_mol": 6.15}
{"conformer": "5", "shape": "C1-O2-C3-N4 80°; O2-C3-N4-C5 59°; C3-N4-C5-C6 -71°; N4-C5-C6-O7 141°; C5-C6-O8-C9 179°", "delta_e_kj_per_mol": 6.78}